**Bonds broken and formed (computed, gas phase, 298.15 K, bond dissociation enthalpies in kJ/mol, ±1.9 kJ/mol)**

N#CC1CC1=O + ClCl → N#CC1(Cl)CC1=O + Cl: ΔH -89.9 kJ/mol
  broken: C-H in N#CC1CC1=O 405.2, Cl-Cl in ClCl 242.0
  formed: C-Cl in N#CC1(Cl)CC1=O 306.0, H-Cl in Cl 431.1